# Calculated effects of one substituent (gas phase, 298.15 K, ±0.02 eV)

## Bond dissociation enthalpy

substituent,molecule,product,bond dissociation enthalpy (eV)
dimethylamino,CN(C)c1ccc(S)nc1,CN(C)c1[c]nc(S)cc1 + [H],4.564
carbamoyl,NC(=O)c1ccc(S)nc1,NC(=O)c1[c]nc(S)cc1 + [H],4.569
tert-butyl,CC(C)(C)c1ccc(S)nc1,CC(C)(C)c1[c]nc(S)cc1 + [H],4.605
methoxy,COc1ccc(S)nc1,COc1[c]nc(S)cc1 + [H],4.617
acetamido,CC(=O)Nc1ccc(S)nc1,CC(=O)Nc1[c]nc(S)cc1 + [H],4.624
methylthio,CSc1ccc(S)nc1,CSc1[c]nc(S)cc1 + [H],4.625
acetyl,CC(=O)c1ccc(S)nc1,CC(=O)c1[c]nc(S)cc1 + [H],4.633
hydroxy,Oc1ccc(S)nc1,Oc1[c]nc(S)cc1 + [H],4.639
isopropyl,CC(C)c1ccc(S)nc1,CC(C)c1[c]nc(S)cc1 + [H],4.644
amino,Nc1ccc(S)nc1,Nc1[c]nc(S)cc1 + [H],4.648
vinyl,C=Cc1ccc(S)nc1,C=Cc1[c]nc(S)cc1 + [H],4.648
phenyl,Sc1ccc(-c2ccccc2)cn1,Sc1ccc(-c2ccccc2)[c]n1 + [H],4.651
ethyl,CCc1ccc(S)nc1,CCc1[c]nc(S)cc1 + [H],4.662
aminomethyl,NCc1ccc(S)nc1,NCc1[c]nc(S)cc1 + [H],4.664
benzyl,Sc1ccc(Cc2ccccc2)cn1,Sc1ccc(Cc2ccccc2)[c]n1 + [H],4.667
methyl,Cc1ccc(S)nc1,Cc1[c]nc(S)cc1 + [H],4.668
mercapto,Sc1ccc(S)nc1,Sc1[c]nc(S)cc1 + [H],4.671
cyclopropyl,Sc1ccc(C2CC2)cn1,Sc1ccc(C2CC2)[c]n1 + [H],4.673
hydroxymethyl,OCc1ccc(S)nc1,OCc1[c]nc(S)cc1 + [H],4.674
H,2-mercaptopyridine (Sc1ccccn1),Sc1ccc[c]n1 + [H],4.678
formyl,O=Cc1ccc(S)nc1,O=Cc1[c]nc(S)cc1 + [H],4.683
trifluoromethyl,FC(F)(F)c1ccc(S)nc1,FC(F)(F)c1[c]nc(S)cc1 + [H],4.712
acetoxy,CC(=O)Oc1ccc(S)nc1,CC(=O)Oc1[c]nc(S)cc1 + [H],4.717
methoxycarbonyl,COC(=O)c1ccc(S)nc1,COC(=O)c1[c]nc(S)cc1 + [H],4.717
ethynyl,C#Cc1ccc(S)nc1,C#Cc1[c]nc(S)cc1 + [H],4.720
carboxy,O=C(O)c1ccc(S)nc1,O=C(O)c1[c]nc(S)cc1 + [H],4.723
fluoro,Fc1ccc(S)nc1,Fc1[c]nc(S)cc1 + [H],4.723
methylsulfonyl,CS(=O)(=O)c1ccc(S)nc1,CS(=O)(=O)c1[c]nc(S)cc1 + [H],4.731
bromo,Sc1ccc(Br)cn1,Sc1ccc(Br)[c]n1 + [H],4.731
chloro,Sc1ccc(Cl)cn1,Sc1ccc(Cl)[c]n1 + [H],4.734
cyano,N#Cc1ccc(S)nc1,N#Cc1[c]nc(S)cc1 + [H],4.736
nitro,O=[N+]([O-])c1ccc(S)nc1,O=[N+]([O-])c1[c]nc(S)cc1 + [H],4.770

## Deprotonation enthalpy

substituent,molecule,product,deprotonation enthalpy (eV)
cyano,N#Cc1cccc(C(=O)OCC(=O)O)c1,N#Cc1cccc(C(=O)O[CH-]C(=O)O)c1,15.298
nitro,O=C(O)COC(=O)c1cccc([N+](=O)[O-])c1,O=C(O)[CH-]OC(=O)c1cccc([N+](=O)[O-])c1,15.325
methylsulfonyl,CS(=O)(=O)c1cccc(C(=O)OCC(=O)O)c1,CS(=O)(=O)c1cccc(C(=O)O[CH-]C(=O)O)c1,15.331
trifluoromethyl,O=C(O)COC(=O)c1cccc(C(F)(F)F)c1,O=C(O)[CH-]OC(=O)c1cccc(C(F)(F)F)c1,15.401
carbamoyl,NC(=O)c1cccc(C(=O)OCC(=O)O)c1,NC(=O)c1cccc(C(=O)O[CH-]C(=O)O)c1,15.412
acetyl,CC(=O)c1cccc(C(=O)OCC(=O)O)c1,CC(=O)c1cccc(C(=O)O[CH-]C(=O)O)c1,15.412
bromo,O=C(O)COC(=O)c1cccc(Br)c1,O=C(O)[CH-]OC(=O)c1cccc(Br)c1,15.435
formyl,O=Cc1cccc(C(=O)OCC(=O)O)c1,O=Cc1cccc(C(=O)O[CH-]C(=O)O)c1,15.444
chloro,O=C(O)COC(=O)c1cccc(Cl)c1,O=C(O)[CH-]OC(=O)c1cccc(Cl)c1,15.444
carboxy,O=C(O)COC(=O)c1cccc(C(=O)O)c1,O=C(O)[CH-]OC(=O)c1cccc(C(=O)O)c1,15.459
methylthio,CSc1cccc(C(=O)OCC(=O)O)c1,CSc1cccc(C(=O)O[CH-]C(=O)O)c1,15.479
fluoro,O=C(O)COC(=O)c1cccc(F)c1,O=C(O)[CH-]OC(=O)c1cccc(F)c1,15.483
hydroxymethyl,O=C(O)COC(=O)c1cccc(CO)c1,O=C(O)[CH-]OC(=O)c1cccc(CO)c1,15.497
acetoxy,CC(=O)Oc1cccc(C(=O)OCC(=O)O)c1,CC(=O)Oc1cccc(C(=O)O[CH-]C(=O)O)c1,15.506
mercapto,O=C(O)COC(=O)c1cccc(S)c1,O=C(O)[CH-]OC(=O)c1cccc(S)c1,15.511
ethynyl,C#Cc1cccc(C(=O)OCC(=O)O)c1,C#Cc1cccc(C(=O)O[CH-]C(=O)O)c1,15.515
acetamido,CC(=O)Nc1cccc(C(=O)OCC(=O)O)c1,CC(=O)Nc1cccc(C(=O)O[CH-]C(=O)O)c1,15.526
hydroxy,O=C(O)COC(=O)c1cccc(O)c1,O=C(O)[CH-]OC(=O)c1cccc(O)c1,15.535
vinyl,C=Cc1cccc(C(=O)OCC(=O)O)c1,C=Cc1cccc(C(=O)O[CH-]C(=O)O)c1,15.536
methoxy,COc1cccc(C(=O)OCC(=O)O)c1,COc1cccc(C(=O)O[CH-]C(=O)O)c1,15.571
aminomethyl,NCc1cccc(C(=O)OCC(=O)O)c1,NCc1cccc(C(=O)O[CH-]C(=O)O)c1,15.572
H,O=C(O)COC(=O)c1ccccc1,O=C(O)[CH-]OC(=O)c1ccccc1,15.575
tert-butyl,CC(C)(C)c1cccc(C(=O)OCC(=O)O)c1,CC(C)(C)c1cccc(C(=O)O[CH-]C(=O)O)c1,15.580
methoxycarbonyl,COC(=O)c1cccc(C(=O)OCC(=O)O)c1,COC(=O)c1cccc(C(=O)O[CH-]C(=O)O)c1,15.582
ethyl,CCc1cccc(C(=O)OCC(=O)O)c1,CCc1cccc(C(=O)O[CH-]C(=O)O)c1,15.586
methyl,Cc1cccc(C(=O)OCC(=O)O)c1,Cc1cccc(C(=O)O[CH-]C(=O)O)c1,15.591
isopropyl,CC(C)c1cccc(C(=O)OCC(=O)O)c1,CC(C)c1cccc(C(=O)O[CH-]C(=O)O)c1,15.598
amino,Nc1cccc(C(=O)OCC(=O)O)c1,Nc1cccc(C(=O)O[CH-]C(=O)O)c1,15.602
dimethylamino,CN(C)c1cccc(C(=O)OCC(=O)O)c1,CN(C)c1cccc(C(=O)O[CH-]C(=O)O)c1,15.618
cyclopropyl,O=C(O)COC(=O)c1cccc(C2CC2)c1,O=C(O)[CH-]OC(=O)c1cccc(C2CC2)c1,15.633

## Exchange of chlorine for hydroxyl with O

substituent,molecule,product,reaction enthalpy (eV)
carboxy,O=C(O)C(Cl)CO,O=C(O)C(O)CO + Cl,0.017
methoxycarbonyl,COC(=O)C(Cl)CO,COC(=O)C(O)CO + Cl,0.024
acetyl,CC(=O)C(Cl)CO,CC(=O)C(O)CO + Cl,0.035
mercapto,OCC(S)Cl,OCC(O)S + Cl,0.065
methylthio,CSC(Cl)CO,CSC(O)CO + Cl,0.108
fluoromethyl,OCC(Cl)CF,OCC(O)CF + Cl,0.147
hydroxymethyl,OCC(Cl)CO,OCC(O)CO + Cl,0.149
ethynyl,C#CC(Cl)CO,C#CC(O)CO + Cl,0.149
4-chlorophenyl,OCC(Cl)c1ccc(Cl)cc1,OCC(O)c1ccc(Cl)cc1 + Cl,0.169
4-fluorophenyl,OCC(Cl)c1ccc(F)cc1,OCC(O)c1ccc(F)cc1 + Cl,0.172
2-furyl,OCC(Cl)c1ccco1,OCC(O)c1ccco1 + Cl,0.173
propynyl,CC#CC(Cl)CO,CC#CC(O)CO + Cl,0.173
phenyl,OCC(Cl)c1ccccc1,OCC(O)c1ccccc1 + Cl,0.177
2-hydroxyethyl,OCCC(Cl)CO,OCCC(O)CO + Cl,0.185
benzyl,OCC(Cl)Cc1ccccc1,OCC(O)Cc1ccccc1 + Cl,0.190
tert-butyl,CC(C)(C)C(Cl)CO,CC(C)(C)C(O)CO + Cl,0.213
methyl,CC(Cl)CO,CC(O)CO + Cl,0.220
H,OCCCl,OCCO + Cl,0.257
silyl,OCC([SiH3])Cl,OCC(O)[SiH3] + Cl,0.335